## Conformers (calculated, gas phase, atoms numbered as in the SMILES, hydrogens last, machine-learned potential, ±0.1 kcal/mol)

### CS(=O)(=O)[C@H]1CCC[C@H]1SC[C@H]1C[C@H]2OC[C@H]3CCCN[C@@H]3[C@H]12

| conformer | shape | energy above the lowest (kcal/mol) |
| --- | --- | --- |
| 1 | C1-S2-C5-C6 72°; C8-C9-S10-C11 -66°; C9-S10-C11-C12 -71°; S10-C11-C12-C13 -169°; hydrogen bond N21-H···O4 2.28 Å | 0.00 |
| 2 | C1-S2-C5-C6 166°; C8-C9-S10-C11 -161°; C9-S10-C11-C12 85°; S10-C11-C12-C13 -174° | 0.45 |
| 3 | C1-S2-C5-C6 55°; C8-C9-S10-C11 -92°; C9-S10-C11-C12 -75°; S10-C11-C12-C13 -171°; hydrogen bond N21-H···O4 2.29 Å | 1.57 |
| 4 | C1-S2-C5-C6 -46°; C8-C9-S10-C11 -148°; C9-S10-C11-C12 -180°; S10-C11-C12-C13 68° | 2.73 |
| 5 | C1-S2-C5-C6 172°; C8-C9-S10-C11 -67°; C9-S10-C11-C12 -79°; S10-C11-C12-C13 75° | 4.33 |

### CS(=O)(=O)[C@H]1CCC[C@@H]1SC[C@H]1C[C@H]2OC[C@@H]3CCCN[C@H]3[C@H]12

| conformer | shape | energy above the lowest (kcal/mol) |
| --- | --- | --- |
| 1 | C1-S2-C5-C6 173°; C8-C9-S10-C11 73°; C9-S10-C11-C12 174°; S10-C11-C12-C13 67°; C13 on C14 equatorial; C18 on C17 equatorial; N21 on C22 equatorial; C12 on C23 equatorial; C16 on C17 equatorial; C23 on C22 equatorial | 0.00 |
| 2 | C1-S2-C5-C6 63°; C8-C9-S10-C11 79°; C9-S10-C11-C12 73°; S10-C11-C12-C13 65°; C13 on C14 equatorial; C18 on C17 equatorial; N21 on C22 equatorial; C12 on C23 equatorial; C16 on C17 equatorial; C23 on C22 equatorial | 0.06 |
| 3 | C1-S2-C5-C6 174°; C8-C9-S10-C11 -61°; C9-S10-C11-C12 86°; S10-C11-C12-C13 61°; C13 on C14 equatorial; C18 on C17 equatorial; N21 on C22 equatorial; C12 on C23 equatorial; C16 on C17 equatorial; C23 on C22 equatorial | 1.38 |
| 4 | C1-S2-C5-C6 48°; C8-C9-S10-C11 -76°; C9-S10-C11-C12 156°; S10-C11-C12-C13 179°; C13 on C14 equatorial; C18 on C17 equatorial; N21 on C22 equatorial; C12 on C23 equatorial; C16 on C17 equatorial; C23 on C22 equatorial | 1.73 |

### NC[C@H]1CN(C(=O)CCO)CCC[C@](O)(S)C1

| conformer | shape | energy above the lowest (kcal/mol) |
| --- | --- | --- |
| 1 | H18-N1-C2-C3 154°; N1-C2-C3-C4 49°; C4-N5-C6-O7 3°; N5-C6-C8-C9 -175°; C6-C8-C9-O10 61°; hydrogen bond N1-H···O7 2.24 Å; hydrogen bond O10-H···O7 2.09 Å | 0.00 |
| 2 | H18-N1-C2-C3 102°; N1-C2-C3-C4 171°; C4-N5-C6-O7 1°; N5-C6-C8-C9 -178°; C6-C8-C9-O10 61°; hydrogen bond O10-H···O7 2.07 Å | 2.27 |
| 3 | H18-N1-C2-C3 -72°; N1-C2-C3-C4 170°; C4-N5-C6-O7 179°; N5-C6-C8-C9 -178°; C6-C8-C9-O10 -63°; hydrogen bond O10-H···O7 2.06 Å | 2.39 |
| 4 | H18-N1-C2-C3 155°; N1-C2-C3-C4 46°; C4-N5-C6-O7 0°; N5-C6-C8-C9 -104°; C6-C8-C9-O10 68°; hydrogen bond N1-H···O7 2.24 Å | 3.08 |
| 5 | H18-N1-C2-C3 -74°; N1-C2-C3-C4 -72°; C4-N5-C6-O7 -3°; N5-C6-C8-C9 -128°; C6-C8-C9-O10 69°; hydrogen bond N1-H···O7 2.25 Å; hydrogen bond O15-H···O10 2.04 Å | 4.00 |